Calculated tautomers (gas phase, 298.15 K, from a machine-learned potential, ±3 kJ/mol):

tautomer A,tautomer B,ΔH (A to B) (kJ/mol),ΔG (A to B) (kJ/mol)
C=C(O)OC1(OCC#N)CNCSC1CN=O,CC(=O)OC1(OCC#N)CNCSC1C=NO,-181.1,-184.3
CC(=O)OC1(OCC#N)CNCSC1CN=O,CC(=O)OC1(OCC#N)CNCSC1C=NO,-69.0,-68.1
C=C(O)OC1(OCC#N)CNCSC1C=NO,CC(=O)OC1(OCC#N)CNCSC1C=NO,-116.9,-119.5
N=C(O)c1nccc(F)n1,NC(=O)c1nccc(F)n1,-47.9,-50.7
NC(=O)C1C=C(O)N(C=O)CC1,NC(=O)C1CCN(C=O)C(=O)C1,-56.3,-60.7
N=C(O)C1CCN(C=O)C(=O)C1,NC(=O)C1CCN(C=O)C(=O)C1,-50.4,-53.0
NC(O)=C1CCN(C=O)C(=O)C1,NC(=O)C1CCN(C=O)C(=O)C1,-95.6,-96.4
N=C(O)C1C=C(O)N(C=O)CC1,NC(=O)C1CCN(C=O)C(=O)C1,-105.8,-111.6
C=C(O)OCC(=O)NCCc1ccccc1,CC(=O)OCC(=O)NCCc1ccccc1,-108.6,-114.5
CC(=O)OC=C(O)NCCc1ccccc1,CC(=O)OCC(=O)NCCc1ccccc1,-107.8,-110.5
C=C(O)OCC(O)=NCCc1ccccc1,CC(=O)OCC(=O)NCCc1ccccc1,-171.2,-175.7
CC(=O)OCC(O)=NCCc1ccccc1,CC(=O)OCC(=O)NCCc1ccccc1,-58.7,-61.4